Geometry (calculated, isolated molecules, Å, at the energy minimum)

39
C15H20BClO2
H -1.71 1.81 1.52
H 1.21 3.68 -0.99
O -3.12 -2.65 -1.16
C 3.18 -0.68 -0.77
C 0.24 3.69 -0.51
O -3.55 -3.70 0.88
H 3.45 -1.35 1.28
H -3.20 3.74 1.23
C -1.85 4.81 -0.05
H -1.13 -2.20 1.33
H -0.77 -1.25 -0.99
H 4.03 -1.33 -0.94
Cl 1.95 -3.48 0.06
H -4.05 -2.86 -1.28
C -1.40 2.63 0.89
C -2.24 3.72 0.74
C -0.15 2.59 0.27
C -0.32 -2.19 -0.68
C 2.86 -0.61 0.75
H -0.59 0.03 1.09
C 1.37 -0.96 0.88
C -0.60 4.79 -0.67
H 2.12 -1.92 -2.26
H 3.44 0.30 -1.17
H 1.30 -0.42 -1.83
B -2.66 -3.08 0.04
C -1.15 -2.83 0.43
H 1.78 1.65 0.06
C 1.92 -1.23 -1.44
H -0.29 5.62 -1.28
H 3.08 0.36 1.18
C 0.44 0.22 0.80
H -2.50 5.66 -0.17
C 1.13 -1.90 -0.32
H -3.16 -3.99 1.70
H -0.70 -3.78 0.73
H 1.17 -1.49 1.81
H -0.33 -2.84 -1.56
C 0.77 1.45 0.38
SMILES: OB(O)CC[C@@]1(Cl)CCC[C@H]1/C=C/c1ccccc1

39
C15H20BClO2
C -0.29 -1.27 2.75
Cl 1.54 1.02 -2.66
C 0.79 -1.71 3.51
H -1.27 -1.05 -1.50
H 0.75 1.88 2.08
H -2.11 0.91 -2.61
H -2.42 0.12 1.73
H -1.12 -1.94 2.56
C -0.10 0.65 -1.96
H -2.37 1.18 -0.33
C 0.77 0.86 2.46
C -1.13 1.34 -2.85
B 0.50 -3.07 -0.67
H 0.79 -2.71 3.92
H 2.67 1.11 3.42
C 1.85 0.43 3.22
H -0.10 -3.49 -2.48
C -1.45 0.40 1.34
C 0.76 -1.53 -0.93
C -0.37 2.89 -1.10
H 0.79 -1.01 0.03
C 1.87 -0.86 3.74
C -0.21 1.43 -0.63
H -0.93 3.48 -0.38
C -1.07 2.83 -2.48
C -1.41 1.00 0.15
C -0.25 -0.86 -1.86
H 0.62 3.35 -1.20
H -0.19 -1.27 -2.87
H -0.50 3.38 -3.22
H -0.94 1.14 -3.91
O 0.73 -3.65 0.54
O 0.04 -3.92 -1.63
H -2.07 3.26 -2.45
C -0.30 0.01 2.19
H 2.71 -1.19 4.33
H 1.76 -1.42 -1.36
H 1.00 -3.01 1.20
H 0.70 1.29 -0.05
SMILES: OB(O)CC[C@@]1(Cl)CCC[C@H]1/C=C\c1ccccc1

37
C12H17ClN4O3
H 2.83 3.67 0.35
H -0.46 2.61 1.21
H -2.62 -0.80 -2.59
N -0.36 -1.62 -0.12
C 1.68 -0.28 0.02
H 1.42 4.03 1.38
H -0.59 -1.64 -3.50
H -2.03 -1.35 0.79
C 2.38 3.01 3.71
C 3.08 3.08 2.38
H -3.72 0.12 -0.47
Cl 2.64 -1.62 -0.46
C 2.20 3.30 1.16
H 0.71 -2.28 -2.48
C 2.31 0.92 0.33
C -1.08 -1.70 -1.41
H -3.86 -1.49 -0.74
C -0.08 -1.53 -2.55
C 1.55 1.99 0.76
H -3.91 -4.78 -2.28
O -1.24 -1.91 0.95
H -1.74 0.32 -1.55
O -3.02 -4.73 -1.93
H 3.39 0.99 0.25
C -1.61 -3.11 -1.45
H 1.96 3.99 3.94
H 1.55 2.30 3.66
N -3.21 -0.74 -0.53
O 4.28 2.95 2.26
H 3.08 2.72 4.48
C 0.18 1.80 0.87
N -2.77 -3.35 -1.91
C 0.29 -0.38 0.14
H 0.39 -0.55 -2.51
C -2.20 -0.67 -1.59
N -0.44 0.66 0.56
H -0.95 -3.91 -1.11
SMILES: CC(=O)Cc1cnc(N(O)[C@@](C)(/C=N/O)CN)c(Cl)c1

37
C12H17ClN4O3
H -3.23 -0.38 3.02
H -2.54 -1.99 2.89
H 0.03 0.16 -2.82
C 2.60 -0.36 -0.71
C 3.50 1.51 -3.01
N -0.33 -0.79 1.47
C -1.78 -0.56 1.45
C 0.58 -0.06 -1.91
H -5.38 -0.89 0.59
C 2.71 2.76 -3.28
H -1.70 -0.79 4.81
O 4.65 1.53 -2.65
C 1.85 -0.58 0.42
H 2.09 0.23 -4.03
H -0.94 0.27 3.84
O -0.06 -2.11 1.94
C 0.44 -0.57 0.32
H -3.08 1.15 1.29
Cl 2.64 -0.78 1.93
H 3.50 -0.59 -3.34
N -0.16 -0.30 -0.83
C 1.96 -0.10 -1.93
H -0.06 -1.95 2.90
C -2.02 0.93 1.21
H -1.47 1.51 1.95
H -1.84 -2.14 -0.12
H 3.68 -0.35 -0.64
N -3.70 -1.57 0.16
C -2.30 -0.93 2.87
H 2.50 2.82 -4.35
N -1.29 -0.68 3.90
H -1.68 1.23 0.22
C 2.76 0.19 -3.17
O -4.50 -0.69 0.92
H 3.27 3.63 -2.97
H 1.75 2.72 -2.77
C -2.46 -1.45 0.44
SMILES: CC(=O)Cc1cnc(N(O)[C@@](C)(/C=N\O)CN)c(Cl)c1

33
C17H14N2
H 2.86 1.15 3.19
C 2.04 -0.15 0.17
C 2.66 0.65 1.09
H 3.38 1.39 0.77
C 0.80 -1.26 1.95
H -1.47 -3.79 1.78
C -0.14 -2.23 2.37
H -0.95 -3.57 -0.63
H -1.12 0.15 -0.26
H 1.22 -0.53 3.94
H -2.31 1.72 1.11
H 0.16 1.11 -4.12
C -0.46 -2.92 0.08
C -0.94 0.69 -1.17
C -0.98 2.28 -2.76
C 1.45 -0.42 2.88
H -2.51 3.81 -1.11
C 0.43 -1.97 -0.37
H -0.36 -2.32 3.42
H 1.17 -2.75 -2.27
C -2.59 2.63 0.61
N -0.27 1.22 -3.22
C -1.42 1.99 -1.49
N 0.44 -0.93 -2.63
H -1.12 3.17 -3.36
C -2.21 2.88 -0.65
H 2.27 -0.03 -0.88
C 1.10 -1.12 0.57
C -0.23 0.23 -2.26
H -3.18 3.34 1.16
C 2.36 0.52 2.47
C 0.70 -1.88 -1.82
C -0.76 -3.05 1.46
SMILES: C=Cc1c[nH]c(/N=C\c2cccc3ccccc23)c1

26
C8H15FSSi
C -0.55 0.94 0.55
C -0.72 -1.16 3.52
H 2.62 0.15 -3.23
C 2.05 0.83 -2.58
C -0.36 1.15 -0.76
C -1.57 -0.17 3.24
C -1.17 1.27 3.20
F 0.14 1.42 3.60
H 1.79 -1.16 0.01
H -1.79 1.87 3.87
H -1.41 -1.17 -2.82
H -0.01 -1.32 -3.89
H -1.07 -2.18 3.53
H 2.73 1.19 -1.81
H -0.78 2.06 -1.19
H 0.29 -2.02 -0.36
H 0.31 -0.97 3.74
H -0.16 0.06 1.05
Si 0.57 -0.04 -1.84
C -0.54 -0.64 -3.22
H 1.69 -2.20 -1.41
H -0.91 0.20 -3.81
S -1.44 2.04 1.59
C 1.14 -1.49 -0.80
H -2.61 -0.35 3.02
H 1.74 1.68 -3.19
SMILES: C=C[C@@H](F)S/C=C/[Si](C)(C)C